Calculated electron affinities of radicals (isolated molecules, 298.15 K, machine-learned potential, ±0.7 kcal/mol)

| radical | anion | electron affinity (kcal/mol) |
| --- | --- | --- |
| Oc1cccc(C[N]C2CCc3nnsc3N2)c1 | Oc1cccc(C[N-]C2CCc3nnsc3N2)c1 | 51.4 |
| Oc1cccc(CNC2CCc3nnsc3[N]2)c1 | Oc1cccc(CNC2CCc3nnsc3[N-]2)c1 | 56.5 |
| [O]c1cccc(F)c1OC1CCC2CCC2OC1 | [O-]c1cccc(F)c1OC1CCC2CCC2OC1 | 64.0 |
| [O]c1cccc(CNC2CCc3nnsc3N2)c1 | [O-]c1cccc(CNC2CCc3nnsc3N2)c1 | 65.0 |
| [O]c1ccccc1C(O)C1CCC(C(F)F)C1 | [O-]c1ccccc1C(O)C1CCC(C(F)F)C1 | 66.8 |